**Vibrations, calculated (gas phase, harmonic)**

**C#CC/C=C\[C@@H](OC=C)c1ccccc1, C14H14O**

Harmonic vibrations (cm^-1): 19, 30, 37, 74, 92, 115, 157, 188, 235, 244, 268, 327, 362, 380, 408, 455, 510, 521, 568, 620, 626, 646, 651, 661, 709, 711, 753, 767, 840, 859, 862, 923, 935, 954, 972, 989, 991, 993, 1005, 1006, 1018, 1045, 1050, 1105, 1132, 1172, 1198, 1215, 1227, 1242, 1276, 1303, 1319, 1337, 1348, 1360, 1370, 1436, 1448, 1484, 1486, 1532, 1635, 1652, 1678, 1717, 2175, 3048, 3055, 3100, 3160, 3164, 3178, 3179, 3182, 3192, 3202, 3206, 3209, 3272, 3463
Zero-point energy: 622 kJ/mol
Entropy at 298.15 K (vibrations below 60 cm^-1 counted as 60): 504.1 J/(mol K)
Rotational constants (GHz): 0.711, 0.484, 0.341

**O=C(COc1ccccc1)Cc1ccccc1, C15H14O2**

Harmonic vibrations (cm^-1): 29, 41, 49, 64, 78, 104, 180, 224, 270, 279, 324, 378, 410, 420, 452, 474, 513, 521, 539, 582, 618, 627, 644, 703, 709, 745, 763, 794, 817, 833, 842, 858, 902, 925, 953, 978, 988, 996, 1004, 1013, 1016, 1022, 1046, 1050, 1099, 1100, 1110, 1148, 1170, 1173, 1198, 1200, 1219, 1238, 1279, 1293, 1306, 1335, 1340, 1360, 1368, 1379, 1474, 1480, 1490, 1493, 1531, 1534, 1634, 1639, 1650, 1652, 1768, 3050, 3063, 3106, 3125, 3175, 3178, 3184, 3188, 3191, 3197, 3202, 3207, 3208, 3214
Zero-point energy: 662 kJ/mol
Entropy at 298.15 K (vibrations below 60 cm^-1 counted as 60): 502.3 J/(mol K)
Rotational constants (GHz): 0.602, 0.528, 0.359